Electron affinities of radicals, computed (isolated molecules, 298.15 K, ±0.02 eV)

radical,anion,electron affinity (eV)
[CH2]S(=O)(=O)C(CBr)C(=O)NCCN,[CH2-]S(=O)(=O)C(CBr)C(=O)NCCN,2.990
CS(=O)(=O)C(CBr)C(=O)[N]CCN,CS(=O)(=O)C(CBr)C(=O)[N-]CCN,3.629